Conformers of O=S(=O)(c1c[nH]nn1)[C@@H]1CC[C@H](CNc2cnncn2)CC1, calculated (isolated molecules, atoms numbered as in the SMILES, hydrogens last, machine-learned potential, ±0.1 kcal/mol):

| conformer | shape | energy above the lowest (kcal/mol) |
| --- | --- | --- |
| 1 | O1-S2-C4-C5 -3°; O1-S2-C9-C10 72°; C11-C12-C13-N14 -61°; C12-C13-N14-C15 -95°; C13-N14-C15-C16 170°; hydrogen bond N14-H···O1 2.29 Å | 0.00 |
| 2 | O1-S2-C4-C5 -117°; O1-S2-C9-C10 -177°; C11-C12-C13-N14 -64°; C12-C13-N14-C15 176°; C13-N14-C15-C16 -179°; S2 on C9 axial; C13 on C12 equatorial; hydrogen bond N14-H···O3 2.24 Å | 0.48 |
| 3 | O1-S2-C4-C5 -116°; O1-S2-C9-C10 179°; C11-C12-C13-N14 62°; C12-C13-N14-C15 77°; C13-N14-C15-C16 -177°; S2 on C9 axial; C13 on C12 equatorial | 0.76 |
| 4 | O1-S2-C4-C5 -1°; O1-S2-C9-C10 -176°; C11-C12-C13-N14 -64°; C12-C13-N14-C15 -178°; C13-N14-C15-C16 1°; S2 on C9 axial; C13 on C12 equatorial | 2.70 |
| 5 | O1-S2-C4-C5 134°; O1-S2-C9-C10 166°; C11-C12-C13-N14 63°; C12-C13-N14-C15 -162°; C13-N14-C15-C16 -174°; S2 on C9 axial; C13 on C12 equatorial | 3.97 |